**Conformers of NS(=O)(=O)[C@@H]1CC[C@@H](CCC2CCCC2)[C@@H](S(N)(=O)=O)C1, computed (gas phase, atoms numbered as in the SMILES, hydrogens last, ±0.4 kJ/mol)**

conformer: shape | energy above the lowest (kJ/mol)
- 1: H22-N1-S2-O3 -3°; N1-S2-C5-C6 -175°; C7-C8-C9-C10 -168°; C8-C9-C10-C11 175°; C9-C10-C11-C12 65°; S2 on C5 equatorial; C9 on C8 equatorial; S17 on C16 axial | 0.00
- 2: H22-N1-S2-O3 -6°; N1-S2-C5-C6 -170°; C7-C8-C9-C10 -135°; C8-C9-C10-C11 180°; C9-C10-C11-C12 180°; S2 on C5 axial; C9 on C8 axial; S17 on C16 equatorial | 3.13
- 3: H22-N1-S2-O3 0°; N1-S2-C5-C6 -172°; C7-C8-C9-C10 -60°; C8-C9-C10-C11 -173°; C9-C10-C11-C12 -62°; S2 on C5 axial; C9 on C8 axial; S17 on C16 equatorial | 3.95
- 4: H22-N1-S2-O3 3°; N1-S2-C5-C6 -61°; C7-C8-C9-C10 37°; C8-C9-C10-C11 177°; C9-C10-C11-C12 176°; S2 on C5 equatorial; C9 on C8 equatorial; S17 on C16 axial | 6.17
- 5: H22-N1-S2-O3 -9°; N1-S2-C5-C6 -174°; C7-C8-C9-C10 -170°; C8-C9-C10-C11 70°; C9-C10-C11-C12 -76°; S2 on C5 equatorial; C9 on C8 equatorial; S17 on C16 axial | 7.19